Bond strengths (computed, gas phase, 298.15 K, ±2 kJ/mol)

CC#CC1COC(=O)C1Br:

{"bond": "C-C", "radicals_formed": "[CH3] (methyl radical) + [C]#CC1COC(=O)C1Br", "bond_dissociation_enthalpy_kj_per_mol": 532.3}
{"bond": "C-C", "radicals_formed": "[C]#CC + O=C1OC[CH]C1Br", "bond_dissociation_enthalpy_kj_per_mol": 500.3}
{"bond": "C-H", "radicals_formed": "CC#CC1[CH]OC(=O)C1Br + [H] (hydrogen atom)", "bond_dissociation_enthalpy_kj_per_mol": 414.7}
{"bond": "C-H", "radicals_formed": "CC#CC1COC(=O)[C]1Br + [H] (hydrogen atom)", "bond_dissociation_enthalpy_kj_per_mol": 390.0}
{"bond": "C-H", "radicals_formed": "[CH2]C#CC1COC(=O)C1Br + [H] (hydrogen atom)", "bond_dissociation_enthalpy_kj_per_mol": 383.9}
{"bond": "C-H", "radicals_formed": "CC#C[C]1COC(=O)C1Br + [H] (hydrogen atom)", "bond_dissociation_enthalpy_kj_per_mol": 355.6}
{"bond": "C-Br", "radicals_formed": "CC#CC1[CH]C(=O)OC1 + [Br] (bromine atom)", "bond_dissociation_enthalpy_kj_per_mol": 265.7}

CNc1cc(N=Cc2ccc(C)cc2C)cnn1:

{"bond": "C-H", "radicals_formed": "CNc1cc(N=Cc2c[c]c(C)cc2C)cnn1 + [H] (hydrogen atom)", "bond_dissociation_enthalpy_kj_per_mol": 471.9}
{"bond": "C-H", "radicals_formed": "CNc1cc(N=Cc2[c]cc(C)cc2C)cnn1 + [H] (hydrogen atom)", "bond_dissociation_enthalpy_kj_per_mol": 471.7}
{"bond": "C-H", "radicals_formed": "CNc1cc(N=Cc2ccc(C)[c]c2C)cnn1 + [H] (hydrogen atom)", "bond_dissociation_enthalpy_kj_per_mol": 471.5}
{"bond": "C-H", "radicals_formed": "CNc1[c]c(N=Cc2ccc(C)cc2C)cnn1 + [H] (hydrogen atom)", "bond_dissociation_enthalpy_kj_per_mol": 465.9}
{"bond": "C-C", "radicals_formed": "[CH]=Nc1cnnc(NC)c1 + Cc1[c]ccc(C)c1", "bond_dissociation_enthalpy_kj_per_mol": 451.3}
{"bond": "C-H", "radicals_formed": "CNc1cc(N=Cc2ccc(C)cc2C)[c]nn1 + [H] (hydrogen atom)", "bond_dissociation_enthalpy_kj_per_mol": 447.9}
{"bond": "C-C", "radicals_formed": "CNc1cc(N=Cc2cc[c]cc2C)cnn1 + [CH3] (methyl radical)", "bond_dissociation_enthalpy_kj_per_mol": 433.5}
{"bond": "C-C", "radicals_formed": "CNc1cc(N=Cc2[c]cc(C)cc2)cnn1 + [CH3] (methyl radical)", "bond_dissociation_enthalpy_kj_per_mol": 429.1}
{"bond": "C-N", "radicals_formed": "C[NH] + Cc1ccc(C=Nc2c[c]nnc2)c(C)c1", "bond_dissociation_enthalpy_kj_per_mol": 428.4}
{"bond": "C-H", "radicals_formed": "CNc1cc(N=[C]c2ccc(C)cc2C)cnn1 + [H] (hydrogen atom)", "bond_dissociation_enthalpy_kj_per_mol": 408.0}
{"bond": "N-H", "radicals_formed": "C[N]c1cc(N=Cc2ccc(C)cc2C)cnn1 + [H] (hydrogen atom)", "bond_dissociation_enthalpy_kj_per_mol": 390.7}
{"bond": "C-H", "radicals_formed": "[CH2]Nc1cc(N=Cc2ccc(C)cc2C)cnn1 + [H] (hydrogen atom)", "bond_dissociation_enthalpy_kj_per_mol": 381.6}
{"bond": "C-N", "radicals_formed": "CNc1c[c]cnn1 + Cc1ccc(C=[N])c(C)c1", "bond_dissociation_enthalpy_kj_per_mol": 379.7}
{"bond": "C-H", "radicals_formed": "[CH2]c1cc(C)ccc1C=Nc1cnnc(NC)c1 + [H] (hydrogen atom)", "bond_dissociation_enthalpy_kj_per_mol": 373.3}
{"bond": "C-H", "radicals_formed": "[CH2]c1ccc(C=Nc2cnnc(NC)c2)c(C)c1 + [H] (hydrogen atom)", "bond_dissociation_enthalpy_kj_per_mol": 368.2}
{"bond": "C-N", "radicals_formed": "[CH3] (methyl radical) + Cc1ccc(C=Nc2cnnc([NH])c2)c(C)c1", "bond_dissociation_enthalpy_kj_per_mol": 323.5}

C=CC(=O)CC1CC1:

{"bond": "C-H", "radicals_formed": "[CH]=CC(=O)CC1CC1 + [H] (hydrogen atom)", "bond_dissociation_enthalpy_kj_per_mol": 461.7}
{"bond": "C-H", "radicals_formed": "C=CC(=O)CC1[CH]C1 + [H] (hydrogen atom)", "bond_dissociation_enthalpy_kj_per_mol": 454.8}
{"bond": "C-H", "radicals_formed": "C=[C]C(=O)CC1CC1 + [H] (hydrogen atom)", "bond_dissociation_enthalpy_kj_per_mol": 453.3}
{"bond": "C-H", "radicals_formed": "C=CC(=O)C[C]1CC1 + [H] (hydrogen atom)", "bond_dissociation_enthalpy_kj_per_mol": 444.9}
{"bond": "C-C", "radicals_formed": "[CH]=C (vinyl radical) + O=[C]CC1CC1", "bond_dissociation_enthalpy_kj_per_mol": 396.9}
{"bond": "C-C", "radicals_formed": "[CH2]C(=O)C=C + [CH]1CC1", "bond_dissociation_enthalpy_kj_per_mol": 388.0}
{"bond": "C-H", "radicals_formed": "C=CC(=O)[CH]C1CC1 + [H] (hydrogen atom)", "bond_dissociation_enthalpy_kj_per_mol": 364.2}
{"bond": "C-C", "radicals_formed": "C=C[C]=O + [CH2]C1CC1", "bond_dissociation_enthalpy_kj_per_mol": 336.3}

CC(=O)OC=CC1CC1C(N)=O:

{"bond": "C-C", "radicals_formed": "[CH]=COC(C)=O + NC(=O)C1[CH]C1", "bond_dissociation_enthalpy_kj_per_mol": 478.0}
{"bond": "C-H", "radicals_formed": "CC(=O)O[C]=CC1CC1C(N)=O + [H] (hydrogen atom)", "bond_dissociation_enthalpy_kj_per_mol": 476.7}
{"bond": "N-H", "radicals_formed": "CC(=O)OC=CC1CC1C([NH])=O + [H] (hydrogen atom)", "bond_dissociation_enthalpy_kj_per_mol": 470.6}
{"bond": "C-H", "radicals_formed": "CC(=O)OC=[C]C1CC1C(N)=O + [H] (hydrogen atom)", "bond_dissociation_enthalpy_kj_per_mol": 461.6}
{"bond": "C-H", "radicals_formed": "CC(=O)OC=CC1[CH]C1C(N)=O + [H] (hydrogen atom)", "bond_dissociation_enthalpy_kj_per_mol": 461.0}
{"bond": "C-H", "radicals_formed": "CC(=O)OC=CC1C[C]1C(N)=O + [H] (hydrogen atom)", "bond_dissociation_enthalpy_kj_per_mol": 445.1}
{"bond": "C-O", "radicals_formed": "CC([O])=O + [CH]=CC1CC1C(N)=O", "bond_dissociation_enthalpy_kj_per_mol": 424.4}
{"bond": "C-N", "radicals_formed": "CC(=O)OC=CC1CC1[C]=O + [NH2] (amino radical)", "bond_dissociation_enthalpy_kj_per_mol": 417.1}
{"bond": "C-C", "radicals_formed": "CC(=O)OC=CC1[CH]C1 + N[C]=O", "bond_dissociation_enthalpy_kj_per_mol": 416.0}
{"bond": "C-H", "radicals_formed": "[CH2]C(=O)OC=CC1CC1C(N)=O + [H] (hydrogen atom)", "bond_dissociation_enthalpy_kj_per_mol": 413.2}
{"bond": "C-H", "radicals_formed": "CC(=O)OC=C[C]1CC1C(N)=O + [H] (hydrogen atom)", "bond_dissociation_enthalpy_kj_per_mol": 405.9}
{"bond": "C-C", "radicals_formed": "[CH3] (methyl radical) + NC(=O)C1CC1C=CO[C]=O", "bond_dissociation_enthalpy_kj_per_mol": 401.4}
{"bond": "C-O", "radicals_formed": "C[C]=O (acetyl radical) + NC(=O)C1CC1C=C[O]", "bond_dissociation_enthalpy_kj_per_mol": 301.4}